Computed proton affinities (isolated molecules, 298.15 K, from a machine-learned potential, ±0.02 eV)

ClCN1C=CCC1:

ion formed,atom,proton affinity (eV)
ClC[NH+]1C=CCC1,N,9.205

c1nc2c(s1)NCC2:

ion formed,atom,proton affinity (eV)
c1[nH+]c2c(s1)NCC2,N,9.667
c1nc2c(s1)[NH2+]CC2,N,9.217

C=Cc1cccc(F)c1C=O:

ion formed,atom,proton affinity (eV)
C=Cc1cccc(F)c1C=[OH+],O,8.819

O=C(O)CC(=S)OCC(F)(F)F:

ion formed,atom,proton affinity (eV)
O=C(O)CC(=[SH+])OCC(F)(F)F,S,8.558
OC(=[OH+])CC(=S)OCC(F)(F)F,O,8.557
O=C([OH2+])CC(=S)OCC(F)(F)F,O,7.478

C[Si](C)(C)C1=CCCC1Oc1ccccc1:

ion formed,atom,proton affinity (eV)
C[Si](C)(C)C1=CCCC1[OH+]c1ccccc1,O,8.839

CC(=O)Nc1ncnc(C(N)=O)n1:

ion formed,atom,proton affinity (eV)
CC(=O)Nc1nc[nH+]c(C(N)=O)n1,N,9.443
CC(=[OH+])Nc1ncnc(C(N)=O)n1,O,9.332
CC(=O)Nc1ncnc(C(N)=[OH+])n1,O,9.322